**Proton affinities (computed, isolated molecules, 298.15 K, ±0.02 eV)**

**CS(=O)(=O)c1ccc(C#N)cc1**

ion formed: atom; proton affinity (eV)
CS(=O)(=[OH+])c1ccc(C#N)cc1: O; 8.215
CS(=O)(=O)c1ccc(C#[NH+])cc1: N; 8.136

**CN(C)C1CCCC1C(=O)O**

C[NH+](C)C1CCCC1C(=O)O: N; 10.199

**COCCSC(C)=O**

COCCSC(C)=[OH+]: O; 9.289
COCC[SH+]C(C)=O: S; 8.435

**C#CC1NC1c1ccco1**

C#CC1[NH2+]C1c1ccco1: N; 9.501

**CP(C)CO**

C[PH+](C)CO: P; 9.790
CP(C)C[OH2+]: O; 8.141

**CC(=O)Nc1cc(O)[nH]n1**

CC(=O)Nc1cc(O)[nH][nH+]1: N; 9.776
CC(=[OH+])Nc1cc(O)[nH]n1: O; 9.646
CC(=O)Nc1cc([OH2+])[nH]n1: O; 7.158

**CCc1cc(C#N)c(CN)o1**

CCc1cc(C#N)c(C[NH3+])o1: N; 9.300
CCc1cc(C#[NH+])c(CN)o1: N; 8.849

**CSC(O)C(=O)OCO**

CSC(O)C(=[OH+])OCO: O; 8.627
C[SH+]C(O)C(=O)OCO: S; 8.482
CSC([OH2+])C(=O)OCO: O; 8.271
CSC(O)C(=O)[OH+]CO: O; 7.858

**CC(=O)c1ccccc1CO**

CC(=[OH+])c1ccccc1CO: O; 9.328

**CC(=O)Nc1ccc(NC(C)=O)o1**

CC(=O)Nc1ccc(NC(C)=[OH+])o1: O; 9.453

**N#Cc1nc(CO)co1**

N#Cc1[nH+]c(CO)co1: N; 8.734
N#Cc1nc(C[OH2+])co1: O; 7.985
[NH+]#Cc1nc(CO)co1: N; 7.962

**CC(=O)Oc1cccc(NC(=O)CCO)c1**

CC(=O)Oc1cccc(NC(=[OH+])CCO)c1: O; 9.527
CC(=[OH+])Oc1cccc(NC(=O)CCO)c1: O; 9.184
CC(=O)[OH+]c1cccc(NC(=O)CCO)c1: O; 8.165